Conformers (computed, isolated molecules, atoms numbered as in the SMILES, hydrogens last, machine-learned potential, ±0.1 kcal/mol)

**C#C[C@@H]1CCC[C@H]2CCS[C@H](C(=O)OC)[C@@H]2O1**

conformer,shape,relative energy (kcal/mol)
1,S10-C11-C12-O13 -74°; C11-C12-O14-C15 -177°; C6 on C7 equatorial; C12 on C11 axial; O17 on C16 equatorial,0.00
2,S10-C11-C12-O13 -72°; C11-C12-O14-C15 -177°; C6 on C7 equatorial; C12 on C11 axial; O17 on C16 equatorial,0.70
3,S10-C11-C12-O13 104°; C11-C12-O14-C15 178°; C6 on C7 equatorial; C12 on C11 axial; O17 on C16 equatorial,2.05
4,S10-C11-C12-O13 108°; C11-C12-O14-C15 179°; C6 on C7 equatorial; C12 on C11 axial; O17 on C16 equatorial,2.60

**C#C[C@@H]1CCC[C@@H]2N[C@@H](S(N)(=O)=O)C[C@H]12**

conformer,shape,relative energy (kcal/mol)
1,N8-C9-S10-N11 -55°; C9-S10-N11-H27 -73°; C2 on C3 axial; N8 on C7 axial; C14 on C15 equatorial,0.00
2,N8-C9-S10-N11 -61°; C9-S10-N11-H27 91°; C2 on C3 axial; N8 on C7 axial; C14 on C15 equatorial,0.38
3,N8-C9-S10-N11 56°; C9-S10-N11-H27 74°; C2 on C3 equatorial; N8 on C7 equatorial; C14 on C15 axial,1.00
4,N8-C9-S10-N11 -54°; C9-S10-N11-H27 -134°; C2 on C3 equatorial; N8 on C7 equatorial; C14 on C15 axial,1.19
5,N8-C9-S10-N11 177°; C9-S10-N11-H27 -118°; C2 on C3 axial; N8 on C7 axial; C14 on C15 equatorial,2.35

**C#C[C@@H]1CCC[C@@H]2N[C@H](S(N)(=O)=O)C[C@H]12**

conformer,shape,relative energy (kcal/mol)
1,N8-C9-S10-N11 56°; C9-S10-N11-H27 -98°; C2 on C3 equatorial; N8 on C7 equatorial; C14 on C15 axial,0.00
2,N8-C9-S10-N11 49°; C9-S10-N11-H27 -57°; C2 on C3 equatorial; N8 on C7 equatorial; C14 on C15 axial,0.24
3,N8-C9-S10-N11 -57°; C9-S10-N11-H27 -134°; C2 on C3 equatorial; N8 on C7 equatorial; C14 on C15 axial,0.56
4,N8-C9-S10-N11 -61°; C9-S10-N11-H27 -131°,2.95
5,N8-C9-S10-N11 54°; C9-S10-N11-H27 127°,3.56